# Conformers (calculated, isolated molecules, atoms numbered as in the SMILES, hydrogens last, ±0.1 kcal/mol)

## C(/C=C\Oc1ccccc1)=C/C=C/C1CC1

conformer,shape,relative energy (kcal/mol)
1,C11-C1-C2-C3 -179°; C2-C3-O4-C5 -152°; C3-O4-C5-C6 -153°; C1-C11-C12-C13 -180°; C12-C13-C14-C15 145°,0.00
2,C11-C1-C2-C3 -177°; C2-C3-O4-C5 -154°; C3-O4-C5-C6 -154°; C1-C11-C12-C13 180°; C12-C13-C14-C15 145°,0.01
3,C11-C1-C2-C3 178°; C2-C3-O4-C5 152°; C3-O4-C5-C6 153°; C1-C11-C12-C13 179°; C12-C13-C14-C15 -89°,1.27
4,C11-C1-C2-C3 177°; C2-C3-O4-C5 155°; C3-O4-C5-C6 154°; C1-C11-C12-C13 -178°; C12-C13-C14-C15 20°,1.30
5,C11-C1-C2-C3 -178°; C2-C3-O4-C5 -155°; C3-O4-C5-C6 -151°; C1-C11-C12-C13 -179°; C12-C13-C14-C15 -28°,1.62

## C(=C/C=C/C1CC1)/C=C/Oc1ccccc1

conformer,shape,relative energy (kcal/mol)
1,C1-C2-C3-C4 -179°; C3-C4-C5-C6 20°; C2-C1-C8-C9 178°; C8-C9-O10-C11 -154°; C9-O10-C11-C12 26°,0.00
2,C1-C2-C3-C4 180°; C3-C4-C5-C6 20°; C2-C1-C8-C9 179°; C8-C9-O10-C11 -1°; C9-O10-C11-C12 91°,0.31
3,C1-C2-C3-C4 37°; C3-C4-C5-C6 142°; C2-C1-C8-C9 -175°; C8-C9-O10-C11 -6°; C9-O10-C11-C12 99°,1.35
4,C1-C2-C3-C4 -169°; C3-C4-C5-C6 18°; C2-C1-C8-C9 43°; C8-C9-O10-C11 155°; C9-O10-C11-C12 -24°,2.58
5,C1-C2-C3-C4 -173°; C3-C4-C5-C6 -56°; C2-C1-C8-C9 39°; C8-C9-O10-C11 -150°; C9-O10-C11-C12 27°,3.12